**Computed proton affinities of N#CCCOC(=O)OCOC(F)(F)F (gas phase, 298.15 K, ±2 kJ/mol)**

ion formed: atom; proton affinity (kJ/mol)
N#CCCOC(=[OH+])OCOC(F)(F)F: O; 797.1
[NH+]#CCCOC(=O)OCOC(F)(F)F: N; 781.5
N#CCCOC(=O)[OH+]COC(F)(F)F: O; 717.5
N#CCC[OH+]C(=O)OCOC(F)(F)F: O; 704.4